Isomers (calculated, gas phase, 298.15 K, from a machine-learned potential, ±0.5 kcal/mol):

C6H7NO3

{"isomer": "CC#CN(C(C)=O)C(=O)O", "delta_h_relative_to_the_lowest_isomer_listed_kcal_per_mol": 15.9}
{"isomer": "COC(=O)/C=C/C=N/C=O", "delta_h_relative_to_the_lowest_isomer_listed_kcal_per_mol": 20.5}
{"isomer": "NCc1cocc1C(=O)O", "delta_h_relative_to_the_lowest_isomer_listed_kcal_per_mol": 0.0}
{"isomer": "COC(=O)c1ccc(N)o1", "delta_h_relative_to_the_lowest_isomer_listed_kcal_per_mol": 6.3}
{"isomer": "COC(=O)c1cc(C)no1", "delta_h_relative_to_the_lowest_isomer_listed_kcal_per_mol": 27.4}
{"isomer": "CC(=O)O/C=C\\[C@H](O)C#N", "delta_h_relative_to_the_lowest_isomer_listed_kcal_per_mol": 18.1}
{"isomer": "COCC(=O)CC(=O)C#N", "delta_h_relative_to_the_lowest_isomer_listed_kcal_per_mol": 32.6}
{"isomer": "NC(=O)c1cocc1CO", "delta_h_relative_to_the_lowest_isomer_listed_kcal_per_mol": 2.0}
{"isomer": "C#CCOC(=O)CC(N)=O", "delta_h_relative_to_the_lowest_isomer_listed_kcal_per_mol": 22.8}
{"isomer": "NC(=O)c1ccc(CO)o1", "delta_h_relative_to_the_lowest_isomer_listed_kcal_per_mol": 1.8}
{"isomer": "CC(=O)/C=N/C(=O)CC=O", "delta_h_relative_to_the_lowest_isomer_listed_kcal_per_mol": 19.2}
{"isomer": "C#CC/C=N\\OC(=O)CO", "delta_h_relative_to_the_lowest_isomer_listed_kcal_per_mol": 77.9}

C9H21NOSi2

{"isomer": "C[Si](C)(C)C[C@](O)(C#N)[Si](C)(C)C", "delta_h_relative_to_the_lowest_isomer_listed_kcal_per_mol": 0.5}
{"isomer": "C[Si](C)(C)/C=N/C(=O)C[Si](C)(C)C", "delta_h_relative_to_the_lowest_isomer_listed_kcal_per_mol": 0.0}